**Conformers of C#C[C@H]1C=C[C@H](CC(C)=O)C=C1 (computed, gas phase, atoms numbered as in the SMILES, hydrogens last, machine-learned potential, ±0.004 eV)**

conformer: shape | relative energy (eV)
1: C5-C6-C7-C8 67°; C6-C7-C8-C9 -169° | 0.000
2: C5-C6-C7-C8 67°; C6-C7-C8-C9 -167° | 0.000
3: C5-C6-C7-C8 -75°; C6-C7-C8-C9 82° | 0.082
4: C5-C6-C7-C8 -63°; C6-C7-C8-C9 180° | 0.086